Conformers (calculated, isolated molecules, atoms numbered as in the SMILES, hydrogens last, ±0.004 eV)

**CO/N=C\[C@@H]1NC[C@@H](/N=N/c2nccnn2)[C@@H](NC(C)=O)C[C@H]1F**

| conformer | shape | energy above the lowest (eV) |
| --- | --- | --- |
| 1 | C1-O2-N3-C4 -176°; N3-C4-C5-N6 -67°; C7-C8-N9-N10 -110°; N9-N10-C11-N12 -129°; C8-C17-N18-C19 -150°; hydrogen bond N6-H···O2 2.26 Å | 0.000 |
| 2 | C1-O2-N3-C4 -177°; N3-C4-C5-N6 -61°; C7-C8-N9-N10 -75°; N9-N10-C11-N12 -134°; C8-C17-N18-C19 -144°; hydrogen bond N6-H···O2 2.20 Å | 0.120 |
| 3 | C1-O2-N3-C4 -180°; N3-C4-C5-N6 -130°; C7-C8-N9-N10 -139°; N9-N10-C11-N12 130°; C8-C17-N18-C19 -151°; hydrogen bond N18-H···N10 2.30 Å | 0.233 |

**CO/N=C/COC(=O)[C@@]1(S(=O)(=O)[C@@H](C)C(C)(C)C)CCS[C@H]1F**

| conformer | shape | energy above the lowest (eV) |
| --- | --- | --- |
| 1 | C1-O2-N3-C4 180°; N3-C4-C5-O6 -114°; C4-C5-O6-C7 138°; C5-O6-C7-O8 3°; O6-C7-C9-S10 67° | 0.000 |
| 2 | C1-O2-N3-C4 180°; N3-C4-C5-O6 116°; C4-C5-O6-C7 85°; C5-O6-C7-O8 7°; O6-C7-C9-S10 82° | 0.041 |
| 3 | C1-O2-N3-C4 177°; N3-C4-C5-O6 131°; C4-C5-O6-C7 -84°; C5-O6-C7-O8 -4°; O6-C7-C9-S10 74° | 0.228 |
| 4 | C1-O2-N3-C4 -179°; N3-C4-C5-O6 -126°; C4-C5-O6-C7 -179°; C5-O6-C7-O8 0°; O6-C7-C9-S10 60° | 0.233 |

**CO/N=C/COC(=O)[C@@]1(S(=O)(=O)[C@H](C)C(C)(C)C)CCS[C@@H]1F**

| conformer | shape | energy above the lowest (eV) |
| --- | --- | --- |
| 1 | C1-O2-N3-C4 -178°; N3-C4-C5-O6 -2°; C4-C5-O6-C7 -177°; C5-O6-C7-O8 1°; O6-C7-C9-S10 74° | 0.000 |
| 2 | C1-O2-N3-C4 -177°; N3-C4-C5-O6 -117°; C4-C5-O6-C7 -79°; C5-O6-C7-O8 -2°; O6-C7-C9-S10 -107° | 0.060 |
| 3 | C1-O2-N3-C4 -176°; N3-C4-C5-O6 -116°; C4-C5-O6-C7 -79°; C5-O6-C7-O8 -3°; O6-C7-C9-S10 -106° | 0.061 |
| 4 | C1-O2-N3-C4 -178°; N3-C4-C5-O6 -108°; C4-C5-O6-C7 -75°; C5-O6-C7-O8 1°; O6-C7-C9-S10 -96° | 0.155 |
| 5 | C1-O2-N3-C4 -177°; N3-C4-C5-O6 -120°; C4-C5-O6-C7 -79°; C5-O6-C7-O8 -6°; O6-C7-C9-S10 -76° | 0.280 |

**CO/N=C\COC(=O)[C@@]1(S(=O)(=O)[C@@H](C)C(C)(C)C)CCS[C@@H]1F**

| conformer | shape | energy above the lowest (eV) |
| --- | --- | --- |
| 1 | C1-O2-N3-C4 171°; N3-C4-C5-O6 83°; C4-C5-O6-C7 68°; C5-O6-C7-O8 -4°; O6-C7-C9-S10 68° | 0.000 |
| 2 | C1-O2-N3-C4 -178°; N3-C4-C5-O6 174°; C4-C5-O6-C7 74°; C5-O6-C7-O8 5°; O6-C7-C9-S10 69° | 0.047 |
| 3 | C1-O2-N3-C4 -180°; N3-C4-C5-O6 -173°; C4-C5-O6-C7 -77°; C5-O6-C7-O8 -6°; O6-C7-C9-S10 -100° | 0.105 |
| 4 | C1-O2-N3-C4 178°; N3-C4-C5-O6 70°; C4-C5-O6-C7 -165°; C5-O6-C7-O8 -2°; O6-C7-C9-S10 70° | 0.137 |
| 5 | C1-O2-N3-C4 168°; N3-C4-C5-O6 -66°; C4-C5-O6-C7 -67°; C5-O6-C7-O8 -3°; O6-C7-C9-S10 -90° | 0.140 |